## Calculated electron affinities of radicals (gas phase, 298.15 K, from a machine-learned potential, ±0.5 kcal/mol)

radical: anion; electron affinity (kcal/mol)
CC(C)(C)C[C](F)C#N: CC(C)(C)C[C-](F)C#N; 35.2
C[C](C)C#N: C[C-](C)C#N; 25.3
CC(C)[C](C#N)CC=O: CC(C)[C-](C#N)CC=O; 42.4
CC(C)C(C#N)[CH]C=O: CC(C)C(C#N)[CH-]C=O; 56.9
C[C](C#N)C(C)C: C[C-](C#N)C(C)C; 28.4